Distorted molecules, calculated positions (Å) and forces (eV/Å, ±0.009). Atoms in the order of the SMILES, hydrogens last

SC/N=C/c1ccco1

Energy above the relaxed shape: 6.166 eV

Positions:
S1 0.210 2.905 2.596
C2 1.091 2.581 1.003
N3 0.257 1.435 0.113
C4 0.634 0.171 0.239
C5 0.212 -0.770 -0.314
C6 -1.164 -0.940 -1.182
C7 -1.308 -2.222 -1.353
C8 -0.170 -2.871 -0.950
O9 0.589 -2.074 -0.234
H10 -0.833 3.429 1.877
H11 1.075 3.338 0.189
H12 1.817 2.000 1.177
H13 1.835 0.123 0.587
H14 -1.778 -0.178 -1.012
H15 -2.149 -2.883 -1.955
H16 0.239 -3.832 -0.989

Forces:
S1 -0.147 0.464 -2.096
C2 -7.654 0.682 -3.162
N3 -0.792 1.063 1.407
C4 11.468 16.049 8.578
C5 -12.233 -15.947 -11.189
C6 5.590 2.438 4.021
C7 -2.803 -6.023 -3.773
C8 -0.096 0.297 0.981
O9 2.676 1.195 0.476
H10 0.371 -0.248 0.777
H11 0.655 -0.058 1.428
H12 6.490 -3.067 1.472
H13 -2.784 -0.627 0.081
H14 -2.713 2.934 -0.449
H15 2.098 2.195 1.707
H16 -0.125 -1.348 -0.258

CP(C)CC=C=Cc1ccncc1

Energy above the relaxed shape: 3.962 eV

Positions:
C1 -0.606 3.232 2.883
P2 -0.657 2.714 0.979
C3 -1.467 1.075 1.222
C4 1.150 2.109 1.172
C5 1.552 1.517 -0.355
C6 1.711 0.262 -0.657
C7 1.815 -0.975 -0.992
C8 0.658 -1.735 -1.404
C9 -0.683 -1.149 -1.830
C10 -1.553 -2.070 -2.321
N11 -1.486 -3.442 -2.275
C12 -0.202 -3.949 -2.082
C13 0.779 -3.222 -1.422
H14 -0.085 4.055 2.973
H15 -0.276 2.367 3.610
H16 -1.545 3.396 3.143
H17 -2.659 1.281 1.318
H18 -1.081 0.334 1.937
H19 -1.214 0.324 0.380
H20 1.382 1.284 1.921
H21 1.798 2.870 1.406
H22 1.793 2.330 -0.918
H23 2.711 -1.452 -0.884
H24 -0.704 -0.170 -1.864
H25 -2.528 -1.604 -2.560
H26 -0.213 -5.106 -2.088
H27 1.657 -3.651 -1.269

Forces:
C1 0.711 -6.526 -1.598
P2 1.884 -1.020 3.167
C3 -1.875 -1.440 -1.403
C4 -1.108 -4.060 -2.888
C5 -0.496 -0.490 4.512
C6 -0.077 2.530 0.372
C7 -2.231 -0.267 -0.191
C8 -2.755 -2.526 -0.833
C9 5.923 -6.386 1.112
C10 -2.459 -0.517 0.889
N11 2.277 0.999 -1.432
C12 -3.241 -1.289 2.028
C13 -3.473 4.819 -2.500
H14 2.929 4.073 0.591
H15 -0.134 1.588 -1.748
H16 -4.323 1.023 1.192
H17 2.872 -0.937 -0.255
H18 -0.218 1.137 1.135
H19 -1.010 1.765 0.143
H20 -0.969 0.887 -0.791
H21 1.438 2.110 0.208
H22 0.446 1.686 -2.170
H23 2.198 -1.338 0.238
H24 -0.809 4.681 -0.320
H25 0.265 -0.913 -0.239
H26 0.434 2.069 -0.259
H27 3.800 -1.655 1.038

CC(=O)[C@H]1CC[C@H](C(C)(C)C)C1=O

Energy above the relaxed shape: 0.464 eV

Positions:
C1 -1.431 -2.054 -3.214
C2 -0.652 -2.413 -1.983
O3 0.172 -3.299 -1.961
C4 -0.927 -1.572 -0.743
C5 -0.423 -2.156 0.568
C6 -0.074 -0.936 1.423
C7 0.560 0.046 0.434
C8 0.681 1.518 0.872
C9 1.309 1.563 2.266
C10 1.594 2.274 -0.095
C11 -0.688 2.197 0.917
C12 -0.224 -0.205 -0.851
O13 -0.304 0.472 -1.727
H14 -1.305 -0.991 -3.416
H15 -1.096 -2.653 -4.055
H16 -2.493 -2.226 -3.033
H17 -1.997 -1.344 -0.707
H18 -1.152 -2.811 1.041
H19 0.470 -2.745 0.363
H20 -0.980 -0.501 1.852
H21 0.592 -1.186 2.245
H22 1.571 -0.323 0.212
H23 2.268 1.041 2.279
H24 0.662 1.106 3.015
H25 1.486 2.598 2.561
H26 1.194 2.263 -1.105
H27 2.590 1.827 -0.111
H28 1.697 3.311 0.229
H29 -1.147 2.227 -0.069
H30 -1.366 1.689 1.604
H31 -0.577 3.224 1.266

Forces:
C1 0.005 -0.019 -0.011
C2 -0.051 0.080 0.201
O3 0.053 -0.056 -0.061
C4 -0.122 -0.517 0.142
C5 -0.062 -0.051 -0.026
C6 0.051 0.063 0.050
C7 0.145 -0.163 0.399
C8 -0.021 -0.050 -0.003
C9 0.023 0.016 0.009
C10 0.004 0.008 0.020
C11 0.044 0.027 0.007
C12 0.732 -5.878 7.740
O13 -0.741 6.551 -8.420
H14 -0.006 0.016 -0.022
H15 -0.002 0.009 -0.008
H16 0.000 -0.002 0.003
H17 0.011 0.005 0.005
H18 0.008 -0.003 0.013
H19 0.008 -0.001 0.000
H20 -0.002 -0.009 -0.008
H21 -0.011 -0.016 0.013
H22 -0.001 -0.004 0.010
H23 -0.019 0.009 -0.002
H24 0.003 0.004 -0.007
H25 -0.004 -0.009 -0.003
H26 0.009 0.015 -0.012
H27 -0.015 0.001 -0.003
H28 -0.001 -0.010 -0.016
H29 -0.015 0.010 -0.017
H30 -0.014 -0.018 0.010
H31 -0.008 -0.005 -0.004

CC(C)/C=C\[C@H]1CO1

Energy above the relaxed shape: 1.058 eV

Positions:
C1 -2.289 0.886 0.531
C2 -1.058 0.154 0.217
C3 -1.235 -1.470 0.332
C4 0.149 0.451 0.941
C5 1.375 0.752 0.561
C6 1.904 0.687 -0.859
C7 2.585 -0.544 -1.225
O8 1.262 -0.323 -1.741
H9 -3.183 0.537 -0.093
H10 -2.529 0.645 1.572
H11 -2.201 1.904 0.388
H12 -0.880 0.224 -0.919
H13 -1.519 -1.690 1.291
H14 -2.123 -1.749 -0.350
H15 -0.368 -1.918 -0.054
H16 -0.082 0.562 2.009
H17 2.045 1.085 1.254
H18 2.162 1.632 -1.291
H19 2.801 -1.361 -0.552
H20 3.339 -0.463 -2.011

Forces:
C1 -2.234 -2.233 0.650
C2 0.524 -3.857 -4.780
C3 -2.512 2.914 -3.116
C4 -0.546 1.374 2.142
C5 -0.838 -0.503 -3.064
C6 -1.204 -1.340 1.373
C7 0.924 0.330 -1.582
O8 0.743 0.737 1.046
H9 1.346 0.302 0.751
H10 -0.326 0.470 0.063
H11 0.232 2.209 -0.092
H12 0.003 0.286 1.594
H13 -0.252 -0.947 2.472
H14 1.305 0.322 0.960
H15 1.119 -0.734 -0.086
H16 0.438 -0.088 -0.065
H17 1.818 0.642 1.802
H18 0.143 0.179 -0.559
H19 -0.600 0.002 0.352
H20 -0.082 -0.063 0.140

Sc1cccc(Oc2ccccc2)c1

Energy above the relaxed shape: 0.523 eV

Positions:
S1 -3.302 -2.064 1.025
C2 -1.748 -1.353 1.629
C3 -1.543 -1.289 3.012
C4 -0.337 -0.806 3.497
C5 0.657 -0.334 2.585
C6 0.429 -0.443 1.240
O7 1.434 -0.058 0.421
C8 1.176 0.470 -0.799
C9 0.198 1.479 -0.929
C10 -0.022 2.055 -2.212
C11 0.732 1.614 -3.311
C12 1.712 0.664 -3.185
C13 1.938 0.043 -1.877
C14 -0.753 -0.994 0.736
H15 -3.035 -1.887 -0.259
H16 -2.333 -1.641 3.715
H17 -0.196 -0.703 4.552
H18 1.557 0.035 2.949
H19 -0.379 1.784 -0.091
H20 -0.748 2.795 -2.309
H21 0.579 2.068 -4.273
H22 2.268 0.343 -3.999
H23 2.622 -0.678 -1.760
H24 -0.881 -1.079 -0.351

Forces:
S1 0.632 0.340 0.743
C2 -0.761 -0.849 -0.321
C3 -0.624 -0.298 0.572
C4 0.398 0.639 -1.440
C5 -2.150 -1.191 1.267
C6 -0.603 -0.241 -0.333
O7 1.098 -0.289 0.272
C8 -0.676 0.733 -0.839
C9 0.522 0.012 -2.200
C10 1.495 -2.014 1.503
C11 -0.276 0.662 0.051
C12 -0.521 -0.894 3.803
C13 -2.868 3.558 -2.242
C14 0.046 0.381 -0.429
H15 0.061 0.053 -0.335
H16 0.712 0.385 -0.705
H17 0.205 -0.071 0.359
H18 1.421 0.681 0.443
H19 -0.302 0.203 0.557
H20 -1.034 1.088 -0.249
H21 -0.152 0.099 -0.188
H22 0.952 -0.499 -1.337
H23 2.421 -2.500 0.433
H24 0.001 0.012 0.615

CC#CC/N=C\CC#N

Energy above the relaxed shape: 11.225 eV

Positions:
C1 2.787 -0.101 1.250
C2 1.208 -0.099 1.169
C3 0.021 -0.167 1.293
C4 -1.410 -0.128 1.188
N5 -1.850 -0.736 0.303
C6 -1.996 -0.738 -0.905
C7 -0.984 0.530 -1.385
C8 0.385 0.148 -1.832
N9 1.333 -0.029 -2.313
H10 2.989 1.008 1.461
H11 3.135 -0.759 1.522
H12 2.792 0.024 -0.135
H13 -1.851 0.737 1.221
H14 -1.632 -0.762 2.432
H15 -2.142 -1.399 -1.735
H16 -0.980 1.517 -0.528
H17 -1.795 1.104 -2.211

Forces:
C1 -15.382 24.208 -14.559
C2 4.101 -0.745 1.425
C3 -0.081 1.036 -0.374
C4 7.169 1.919 15.481
N5 -9.300 -13.344 -11.248
C6 5.522 4.669 -1.162
C7 -3.615 3.529 -1.188
C8 -12.387 3.132 4.851
N9 10.651 -2.275 -4.952
H10 0.531 -2.243 0.451
H11 11.376 -20.578 8.992
H12 0.982 -0.831 3.893
H13 -1.879 5.544 1.316
H14 -0.020 1.780 -2.353
H15 -1.189 -0.888 0.401
H16 0.338 -3.405 -2.331
H17 3.182 -1.510 1.358

N#C/C=C/[C@H]1C[C@@H]1CN

Energy above the relaxed shape: 5.761 eV

Positions:
N1 1.415 -4.555 -1.454
C2 1.073 -3.247 -1.218
C3 0.544 -2.116 -0.816
C4 1.442 -1.008 -0.279
C5 0.967 0.355 0.061
C6 0.561 1.372 -1.098
C7 -0.612 0.744 -0.340
C8 -1.069 1.657 0.780
N9 -1.887 0.612 1.649
H10 -0.555 -1.933 -0.788
H11 2.460 -1.460 -0.298
H12 1.318 0.372 1.067
H13 0.945 1.264 -2.134
H14 1.075 2.214 -0.734
H15 -1.036 -0.080 -0.908
H16 -1.903 2.320 0.303
H17 -0.504 2.199 1.381
H18 -1.314 0.025 2.232
H19 -2.353 1.302 2.526

Forces:
N1 -2.556 10.587 1.674
C2 3.845 -14.408 -2.717
C3 0.161 7.684 3.045
C4 -2.992 -4.720 -3.236
C5 -1.901 -2.778 -2.656
C6 1.894 -1.179 1.185
C7 5.916 1.375 0.462
C8 -7.864 -4.676 -2.992
N9 -1.956 4.571 2.661
H10 1.004 -0.453 -0.249
H11 -0.341 1.385 0.465
H12 0.047 2.252 0.792
H13 -0.841 -0.958 0.746
H14 -0.687 1.967 0.401
H15 -0.997 0.671 0.760
H16 1.383 -0.850 1.158
H17 3.581 2.214 1.823
H18 0.921 -0.143 -0.158
H19 1.384 -2.540 -3.166

COCOC(=N)Cc1ccc(C)cc1

Energy above the relaxed shape: 0.461 eV

Positions:
C1 4.068 2.124 -2.750
O2 2.843 2.834 -2.905
C3 1.738 2.022 -2.691
O4 1.724 1.684 -1.296
C5 0.679 0.931 -0.891
N6 -0.145 0.497 -1.761
C7 0.741 0.692 0.586
C8 -0.345 -0.182 1.090
C9 -1.600 0.349 1.468
C10 -2.579 -0.495 1.909
C11 -2.432 -1.882 1.968
C12 -3.526 -2.788 2.452
C13 -1.260 -2.440 1.590
C14 -0.193 -1.533 1.118
H15 4.255 1.883 -1.720
H16 4.880 2.800 -3.116
H17 4.087 1.233 -3.352
H18 0.879 2.562 -2.934
H19 1.798 1.077 -3.251
H20 -0.866 -0.073 -1.291
H21 1.731 0.229 0.835
H22 0.717 1.640 1.079
H23 -1.745 1.378 1.426
H24 -3.563 -0.064 2.186
H25 -3.530 -3.763 1.986
H26 -4.509 -2.310 2.260
H27 -3.448 -2.956 3.573
H28 -1.068 -3.472 1.634
H29 0.729 -2.039 0.858

Forces:
C1 0.671 1.377 -0.559
O2 -0.101 -0.429 -0.013
C3 1.768 -0.983 0.370
O4 -0.185 0.171 0.364
C5 0.342 -0.117 -1.020
N6 -0.531 -0.283 0.758
C7 0.947 -0.726 0.139
C8 -0.749 0.285 -0.051
C9 1.130 -1.555 -0.037
C10 -1.803 0.556 0.288
C11 -0.774 -0.642 0.346
C12 -1.000 0.664 1.445
C13 2.744 2.959 -1.268
C14 -1.270 -2.995 1.039
H15 0.019 -0.151 0.463
H16 -0.735 -0.512 0.345
H17 -0.137 -0.500 -0.276
H18 -1.330 0.804 -0.390
H19 -0.042 0.294 0.000
H20 0.429 0.341 -0.302
H21 -0.693 0.449 -0.345
H22 0.058 0.716 0.304
H23 -0.340 1.589 -0.035
H24 0.738 -0.322 -0.127
H25 0.181 -0.106 -0.205
H26 0.469 -0.383 0.205
H27 -0.105 0.245 -1.261
H28 0.122 -1.106 -0.012
H29 0.177 0.359 -0.166